Proton affinities, computed (gas phase, 298.15 K, machine-learned potential, ±0.5 kcal/mol)

**CCCC#CP(C)C**

ion formed: atom | proton affinity (kcal/mol)
- CCCC#C[PH+](C)C: P | 227.3

**CN(C)CC#CCC#N**

- C[NH+](C)CC#CCC#N: N | 223.4
- CN(C)CC#CCC#[NH+]: N | 187.8

**CN(C)CC#CCN**

- C[NH+](C)CC#CCN: N | 228.6
- CN(C)CC#CC[NH3+]: N | 216.6

**COC(=O)C#CCCO**

- COC(=[OH+])C#CCCO: O | 201.6
- C[OH+]C(=O)C#CCCO: O | 187.8

**COC(=O)C#CCc1ccccc1**

- COC(=[OH+])C#CCc1ccccc1: O | 202.4
- C[OH+]C(=O)C#CCc1ccccc1: O | 182.1

**COC(=O)CC#CCCl**

- COC(=[OH+])CC#CCCl: O | 201.4
- C[OH+]C(=O)CC#CCCl: O | 183.2

**COC(=O)CC#CCc1ccccc1**

- COC(=[OH+])CC#CCc1ccccc1: O | 207.6
- C[OH+]C(=O)CC#CCc1ccccc1: O | 190.9

**COCC#CC1CO1**

- C[OH+]CC#CC1CO1: O | 191.5
- COCC#CC1C[OH+]1: O | 191.2

**COCC#CCC1CCC1**

- C[OH+]CC#CCC1CCC1: O | 195.5

**COCC#CCCO**

- C[OH+]CC#CCCO: O | 202.0

**COCC#CCCc1ccccc1**

- C[OH+]CC#CCCc1ccccc1: O | 205.3

**COCC#CCN**

- COCC#CC[NH3+]: N | 215.5
- C[OH+]CC#CCN: O | 193.6